Reaction energies, computed (gas phase, 298.15 K, ±2 to 5 kJ/mol):

reaction: type | reaction enthalpy (kJ/mol)
- CSc1conc1C + nitric acid, O[N+](=O)[O-] → CSc1c(C)noc1[N+](=O)[O-] + water, O: nitration of the aromatic ring with nitric acid | -85.0
- CSc1conc1C + chlorine, ClCl → CSc1c(C)noc1Cl + hydrogen chloride, Cl: chlorination of the aromatic ring | -111.4
- CSc1conc1C + hydrogen peroxide, OO → Cc1nocc1S(C)=O + water, O: oxidation of the sulfur atom with hydrogen peroxide | -201.8
- CSc1conc1C + chlorine, ClCl → Cc1nocc1SCCl + hydrogen chloride, Cl: chlorination of a saturated carbon | -113.0
- CSc1conc1C + chlorine, ClCl → CSc1conc1CCl + hydrogen chloride, Cl: chlorination of a saturated carbon | -106.7
- CSc1conn1 + chlorine, ClCl → CSc1nnoc1Cl + hydrogen chloride, Cl: chlorination of the aromatic ring | -99.0
- CSc1conn1 + chlorine, ClCl → ClCSc1conn1 + hydrogen chloride, Cl: chlorination of a saturated carbon | -111.2
- CSc1conn1 + nitric acid, O[N+](=O)[O-] → CSc1nnoc1[N+](=O)[O-] + water, O: nitration of the aromatic ring with nitric acid | -78.3
- CSc1conn1 + hydrogen peroxide, OO → CS(=O)c1conn1 + water, O: oxidation of the sulfur atom with hydrogen peroxide | -199.4
- CSc1n[nH]c(C=O)n1 + methylamine, CN → CN=Cc1nc(SC)n[nH]1 + water, O: imine formation with methylamine | -32.5
- CSc1n[nH]c(C=O)n1 + water, O → CSc1n[nH]c(C(O)O)n1: hydration of the carbonyl group | -23.9
- CSc1n[nH]c(C=O)n1 + hydrogen peroxide, OO → CSc1n[nH]c(C(=O)O)n1 + water, O: oxidation of the C(=O)-H group with hydrogen peroxide | -362.5
- CSc1n[nH]c(C=O)n1 + methane, C → formaldehyde, C=O + CSc1n[nH]c(C)n1: exchange of groups with methane | 34.9
- CSc1n[nH]c(C=O)n1 + hydrogen cyanide, C#N → CSc1n[nH]c(C(O)C#N)n1: addition of hydrogen cyanide to the carbonyl group | -41.3
- CSc1n[nH]c(C=O)n1 + chlorine, ClCl → O=Cc1nc(SCCl)n[nH]1 + hydrogen chloride, Cl: chlorination of a saturated carbon | -106.0
- CSc1n[nH]c(C=O)n1 + hydroxylamine, NO → CSc1n[nH]c(C=NO)n1 + water, O: oxime formation | -65.7
- CSc1n[nH]c(C=O)n1 + methanol, CO → COC(O)c1nc(SC)n[nH]1: addition of methanol to the carbonyl group | -46.0
- CSc1nc(C#N)n(C(O)(B(O)O)n2nnc(Cl)n2)n1 + hydrogen peroxide, OO → CS(=O)c1nc(C#N)n(C(O)(B(O)O)n2nnc(Cl)n2)n1 + water, O: oxidation of the sulfur atom with hydrogen peroxide | -173.9
- CSc1nc(C#N)n(C(O)(B(O)O)n2nnc(Cl)n2)n1 + methane, C → hydrogen cyanide, C#N + CSc1nc(C)n(C(O)(B(O)O)n2nnc(Cl)n2)n1: exchange of groups with methane | -16.8
- CSc1nc(C#N)n(C(O)(B(O)O)n2nnc(Cl)n2)n1 + chlorine, ClCl → N#Cc1nc(SCCl)nn1C(O)(B(O)O)n1nnc(Cl)n1 + hydrogen chloride, Cl: chlorination of a saturated carbon | -84.3
- CSc1nc(C#N)n(C(O)(B(O)O)n2nnc(Cl)n2)n1 + water, O → CSc1nc(C(N)=O)n(C(O)(B(O)O)n2nnc(Cl)n2)n1: addition of water to the C≡N bond | -136.2
- CSc1nc(C(=O)O)nnc1C(=O)O + methanol, CO → COC(=O)c1nnc(C(=O)O)nc1SC + water, O: esterification with methanol | -22.5
- CSc1nc(C(=O)O)nnc1C(=O)O + methane, C → CSc1nc(C)nnc1C(=O)O + formic acid, O=CO: exchange of groups with methane | -8.6
- CSc1nc(C(=O)O)nnc1C(=O)O + methane, C → CSc1nc(C(=O)O)nnc1C + formic acid, O=CO: exchange of groups with methane | -2.7
- CSc1nc(C(=O)O)nnc1C(=O)O → CSc1ncnnc1C(=O)O + carbon dioxide, O=C=O: loss of carbon dioxide | -48.4
- CSc1nc(C(=O)O)nnc1C(=O)O + chlorine, ClCl → O=C(O)c1nnc(C(=O)O)c(SCCl)n1 + hydrogen chloride, Cl: chlorination of a saturated carbon | -96.5
- CSc1nc(C(=O)O)nnc1C(=O)O + methylamine, CN → CNC(=O)c1nnc(C(=O)O)nc1SC + water, O: condensation of the acid with methylamine | -46.5
- CSc1nc(C(=O)O)nnc1C(=O)O + methanol, CO → COC(=O)c1nnc(C(=O)O)c(SC)n1 + water, O: esterification with methanol | -23.6
- CSc1nc(C(=O)O)nnc1C(=O)O + methylamine, CN → CNC(=O)c1nnc(C(=O)O)c(SC)n1 + water, O: condensation of the acid with methylamine | -56.3
- CSc1nc(C)ncc1C(=O)O + chlorine, ClCl → Cc1ncc(C(=O)O)c(SCCl)n1 + hydrogen chloride, Cl: chlorination of a saturated carbon | -102.4
- CSc1nc(C)ncc1C(=O)O → CSc1ccnc(C)n1 + carbon dioxide, O=C=O: loss of carbon dioxide | -25.6
- CSc1nc(C)ncc1C(=O)O + methanol, CO → COC(=O)c1cnc(C)nc1SC + water, O: esterification with methanol | -21.2
- CSc1nc(C)ncc1C(=O)O + methane, C → CSc1nc(C)ncc1C + formic acid, O=CO: exchange of groups with methane | 26.0
- CSc1nc(C)ncc1C(=O)O + methylamine, CN → CNC(=O)c1cnc(C)nc1SC + water, O: condensation of the acid with methylamine | -26.8
- CSc1nc(C)ncc1C(=O)O + chlorine, ClCl → CSc1nc(CCl)ncc1C(=O)O + hydrogen chloride, Cl: chlorination of a saturated carbon | -103.9
- CSc1nc(C)ncc1C(=O)O + hydrogen peroxide, OO → Cc1ncc(C(=O)O)c(S(C)=O)n1 + water, O: oxidation of the sulfur atom with hydrogen peroxide | -183.7
- CSc1nc(C)ncc1C(=O)O + chlorine, ClCl → CSc1nc(C)nc(Cl)c1C(=O)O + hydrogen chloride, Cl: chlorination of the aromatic ring | -104.9
- CSc1nc(N=Cc2cccnc2N)nc(C)c1[N+](=O)[O-] + nitric acid, O[N+](=O)[O-] → CSc1nc(N=Cc2cc([N+](=O)[O-])cnc2N)nc(C)c1[N+](=O)[O-] + water, O: nitration of the aromatic ring with nitric acid | -123.9
- CSc1nc(N=Cc2cccnc2N)nc(C)c1[N+](=O)[O-] + 3 hydrogen, [H][H] → CSc1nc(N=Cc2cccnc2N)nc(C)c1N + 2 water, O: reduction of the nitro group with hydrogen | -485.5
- CSc1nc(N=Cc2cccnc2N)nc(C)c1[N+](=O)[O-] + chlorine, ClCl → CSc1nc(N=Cc2ccc(Cl)nc2N)nc(C)c1[N+](=O)[O-] + hydrogen chloride, Cl: chlorination of the aromatic ring | -130.8
- CSc1nc(N=Cc2cccnc2N)nc(C)c1[N+](=O)[O-] + chlorine, ClCl → CSc1nc(N=Cc2cc(Cl)cnc2N)nc(C)c1[N+](=O)[O-] + hydrogen chloride, Cl: chlorination of the aromatic ring | -115.0
- CSc1nc(N=Cc2cccnc2N)nc(C)c1[N+](=O)[O-] + hydrogen peroxide, OO → Cc1nc(N=Cc2cccnc2N)nc(S(C)=O)c1[N+](=O)[O-] + water, O: oxidation of the sulfur atom with hydrogen peroxide | -175.5
- CSc1nc(N=Cc2cccnc2N)nc(C)c1[N+](=O)[O-] + methane, C → C=Nc1nc(C)c([N+](=O)[O-])c(SC)n1 + Cc1cccnc1N: exchange of groups with methane | 70.6
- CSc1nc(N=Cc2cccnc2N)nc(C)c1[N+](=O)[O-] + hydrogen, [H][H] → CSc1nc(NCc2cccnc2N)nc(C)c1[N+](=O)[O-]: hydrogenation of the C=N bond | -107.1
- CSc1nc(N=Cc2cccnc2N)nc(C)c1[N+](=O)[O-] + nitric acid, O[N+](=O)[O-] → CSc1nc(N=Cc2c([N+](=O)[O-])ccnc2N)nc(C)c1[N+](=O)[O-] + water, O: nitration of the aromatic ring with nitric acid | -97.2
- CSc1nc([N+](=O)[O-])c(Cl)cc1C + 3 hydrogen, [H][H] → CSc1nc(N)c(Cl)cc1C + 2 water, O: reduction of the nitro group with hydrogen | -512.5
- CSc1nc([N+](=O)[O-])c(Cl)cc1C + nitric acid, O[N+](=O)[O-] → CSc1nc([N+](=O)[O-])c(Cl)c([N+](=O)[O-])c1C + water, O: nitration of the aromatic ring with nitric acid | -83.8
- CSc1nc([N+](=O)[O-])c(Cl)cc1C + chlorine, ClCl → Cc1cc(Cl)c([N+](=O)[O-])nc1SCCl + hydrogen chloride, Cl: chlorination of a saturated carbon | -104.3
- CSc1nc([N+](=O)[O-])c(Cl)cc1C + hydrogen peroxide, OO → Cc1cc(Cl)c([N+](=O)[O-])nc1S(C)=O + water, O: oxidation of the sulfur atom with hydrogen peroxide | -180.9
- CSc1nc([N+](=O)[O-])c(Cl)cc1C + chlorine, ClCl → CSc1nc([N+](=O)[O-])c(Cl)cc1CCl + hydrogen chloride, Cl: chlorination of a saturated carbon | -103.7
- CSc1nc([N+](=O)[O-])c(Cl)cc1C + chlorine, ClCl → CSc1nc([N+](=O)[O-])c(Cl)c(Cl)c1C + hydrogen chloride, Cl: chlorination of the aromatic ring | -108.8
- CSc1nc2cc(C(C)(C)C(=O)c3cccnc3)ccc2s1 + nitric acid, O[N+](=O)[O-] → CSc1nc2c([N+](=O)[O-])c(C(C)(C)C(=O)c3cccnc3)ccc2s1 + water, O: nitration of the aromatic ring with nitric acid | -92.1
- CSc1nc2cc(C(C)(C)C(=O)c3cccnc3)ccc2s1 + hydrogen cyanide, C#N → CSc1nc2cc(C(C)(C)C(O)(C#N)c3cccnc3)ccc2s1: addition of hydrogen cyanide to the carbonyl group | -36.1
- CSc1nc2cc(C(C)(C)C(=O)c3cccnc3)ccc2s1 + hydroxylamine, NO → CSc1nc2cc(C(C)(C)C(=NO)c3cccnc3)ccc2s1 + water, O: oxime formation | -38.8
- CSc1nc2cc(C(C)(C)C(=O)c3cccnc3)ccc2s1 + methane, C → ethane, CC + CSc1nc2cc(C(C)C(=O)c3cccnc3)ccc2s1: exchange of groups with methane | 9.5
- CSc1nc2cc(C(C)(C)C(=O)c3cccnc3)ccc2s1 + nitric acid, O[N+](=O)[O-] → CSc1nc2cc(C(C)(C)C(=O)c3cncc([N+](=O)[O-])c3)ccc2s1 + water, O: nitration of the aromatic ring with nitric acid | -116.3
- CSc1nc2cc(C(C)(C)C(=O)c3cccnc3)ccc2s1 + methane, C → 3-acetylpyridine, CC(=O)c1cccnc1 + CSc1nc2cc(C(C)C)ccc2s1: exchange of groups with methane | 9.0
- CSc1nc2cc(C(C)(C)C(=O)c3cccnc3)ccc2s1 + chlorine, ClCl → CSc1nc2cc(C(C)(C)C(=O)c3cccnc3Cl)ccc2s1 + hydrogen chloride, Cl: chlorination of the aromatic ring | -118.1
- CSc1nc2cc(C(C)(C)C(=O)c3cccnc3)ccc2s1 + hydrogen peroxide, OO → CS(=O)c1nc2cc(C(C)(C)C(=O)c3cccnc3)ccc2s1 + water, O: oxidation of the sulfur atom with hydrogen peroxide | -193.9
- CSc1nc[nH]c1P(C)C + chlorine, ClCl → CP(C)c1[nH]cnc1SCCl + hydrogen chloride, Cl: chlorination of a saturated carbon | -117.2
- CSc1nc[nH]c1P(C)C + chlorine, ClCl → CSc1nc(Cl)[nH]c1P(C)C + hydrogen chloride, Cl: chlorination of the aromatic ring | -114.5
- CSc1nc[nH]c1P(C)C + chlorine, ClCl → CSc1nc[nH]c1P(C)CCl + hydrogen chloride, Cl: chlorination of a saturated carbon | -114.2
- CSc1nc[nH]c1P(C)C + nitric acid, O[N+](=O)[O-] → CSc1nc([N+](=O)[O-])[nH]c1P(C)C + water, O: nitration of the aromatic ring with nitric acid | -111.4
- CSc1nc[nH]c1P(C)C + hydrogen peroxide, OO → CP(C)c1[nH]cnc1S(C)=O + water, O: oxidation of the sulfur atom with hydrogen peroxide | -210.3
- CSc1ncc(C(=O)NC2CC2NS(=O)(=O)C2CCOCO2)nn1 + chlorine, ClCl → CSc1ncc(C(=O)NC2CC2NS(=O)(=O)C2CCOC(Cl)O2)nn1 + hydrogen chloride, Cl: chlorination of a saturated carbon | -112.4
- CSc1ncc(C(=O)NC2CC2NS(=O)(=O)C2CCOCO2)nn1 + hydrogen, [H][H] → CSc1ncc(C(=O)NCCCNS(=O)(=O)C2CCOCO2)nn1: opening of the three-membered ring with hydrogen | -156.7
- CSc1ncc(C(=O)NC2CC2NS(=O)(=O)C2CCOCO2)nn1 + water, O → CSc1ncc(C(=O)O)nn1 + NC1CC1NS(=O)(=O)C1CCOCO1: hydrolysis of the C(=O)-N bond | 44.5
- CSc1ncc(C(=O)NC2CC2NS(=O)(=O)C2CCOCO2)nn1 + chlorine, ClCl → CSc1ncc(C(=O)NC2CC2NS(=O)(=O)C2(Cl)CCOCO2)nn1 + hydrogen chloride, Cl: chlorination of a saturated carbon | -124.0
- CSc1ncc(C(=O)NC2CC2NS(=O)(=O)C2CCOCO2)nn1 + hydrogen, [H][H] → CSc1ncc(C(=O)NCC(C)NS(=O)(=O)C2CCOCO2)nn1: opening of the three-membered ring with hydrogen | -153.5
- CSc1ncc(C(=O)NC2CC2NS(=O)(=O)C2CCOCO2)nn1 + methane, C → CSc1ncc(C)nn1 + O=CNC1CC1NS(=O)(=O)C1CCOCO1: exchange of groups with methane | 53.2
- CSc1ncc(C(=O)NC2CC2NS(=O)(=O)C2CCOCO2)nn1 + hydrogen peroxide, OO → CS(=O)c1ncc(C(=O)NC2CC2NS(=O)(=O)C2CCOCO2)nn1 + water, O: oxidation of the sulfur atom with hydrogen peroxide | -170.8
- CSc1ncc(N)c(F)n1 + chlorine, ClCl → CSc1nc(F)c(N)c(Cl)n1 + hydrogen chloride, Cl: chlorination of the aromatic ring | -132.5
- CSc1ncc(N)c(F)n1 + chlorine, ClCl → Nc1cnc(SCCl)nc1F + hydrogen chloride, Cl: chlorination of a saturated carbon | -107.9
- CSc1ncc(N)c(F)n1 + nitric acid, O[N+](=O)[O-] → CSc1nc(F)c(N)c([N+](=O)[O-])n1 + water, O: nitration of the aromatic ring with nitric acid | -122.0
- CSc1ncc(N)c(F)n1 + hydrogen peroxide, OO → CS(=O)c1ncc(N)c(F)n1 + water, O: oxidation of the sulfur atom with hydrogen peroxide | -184.2